Computed conformers (isolated molecules, atoms numbered as in the SMILES, hydrogens last, ±0.004 eV)

C=C[C@@H](C=O)N/C=C\c1ccco1:

conformer: shape | energy above the lowest (eV)
1: C1-C2-C3-C4 108°; C2-C3-C4-O5 127°; C2-C3-N6-C7 70°; C3-N6-C7-C8 162°; C7-C8-C9-C10 179° | 0.000
2: C1-C2-C3-C4 -116°; C2-C3-C4-O5 129°; C2-C3-N6-C7 78°; C3-N6-C7-C8 165°; C7-C8-C9-C10 180° | 0.011
3: C1-C2-C3-C4 110°; C2-C3-C4-O5 128°; C2-C3-N6-C7 74°; C3-N6-C7-C8 161°; C7-C8-C9-C10 17° | 0.046
4: C1-C2-C3-C4 -136°; C2-C3-C4-O5 -51°; C2-C3-N6-C7 163°; C3-N6-C7-C8 156°; C7-C8-C9-C10 -179° | 0.066
5: C1-C2-C3-C4 108°; C2-C3-C4-O5 115°; C2-C3-N6-C7 51°; C3-N6-C7-C8 -164°; C7-C8-C9-C10 -18° | 0.069

C=C[C@@H](C=O)N/C=C/c1ccncc1:

1: C1-C2-C3-C4 -118°; C2-C3-C4-O5 130°; C2-C3-N6-C7 84°; C3-N6-C7-C8 -16°; C7-C8-C9-C10 2° | 0.000
2: C1-C2-C3-C4 100°; C2-C3-C4-O5 126°; C2-C3-N6-C7 80°; C3-N6-C7-C8 -12°; C7-C8-C9-C10 -176° | 0.003
3: C1-C2-C3-C4 99°; C2-C3-C4-O5 126°; C2-C3-N6-C7 82°; C3-N6-C7-C8 -12°; C7-C8-C9-C10 12° | 0.004
4: C1-C2-C3-C4 111°; C2-C3-C4-O5 130°; C2-C3-N6-C7 74°; C3-N6-C7-C8 154°; C7-C8-C9-C10 167° | 0.080

C=C[C@@H](C=O)N/C=C\c1ccncc1:

1: C1-C2-C3-C4 109°; C2-C3-C4-O5 127°; C2-C3-N6-C7 74°; C3-N6-C7-C8 161°; C7-C8-C9-C10 27° | 0.000
2: C1-C2-C3-C4 109°; C2-C3-C4-O5 115°; C2-C3-N6-C7 52°; C3-N6-C7-C8 -164°; C7-C8-C9-C10 154° | 0.021
3: C1-C2-C3-C4 106°; C2-C3-C4-O5 116°; C2-C3-N6-C7 40°; C3-N6-C7-C8 35°; C7-C8-C9-C10 38°; hydrogen bond N6-H···O5 2.14 Å | 0.028
4: C1-C2-C3-C4 -128°; C2-C3-C4-O5 122°; C2-C3-N6-C7 131°; C3-N6-C7-C8 153°; C7-C8-C9-C10 -37° | 0.089
5: C1-C2-C3-C4 -126°; C2-C3-C4-O5 -92°; C2-C3-N6-C7 172°; C3-N6-C7-C8 154°; C7-C8-C9-C10 32° | 0.090

C=C[C@@H](CC#N)N/C=C/C(=C)C:

1: C1-C2-C3-C4 116°; C2-C3-C4-C5 65°; C2-C3-N7-C8 69°; C3-N7-C8-C9 15°; C8-C9-C10-C11 -179° | 0.000
2: C1-C2-C3-C4 113°; C2-C3-C4-C5 60°; C2-C3-N7-C8 170°; C3-N7-C8-C9 -16°; C8-C9-C10-C11 180° | 0.000
3: C1-C2-C3-C4 115°; C2-C3-C4-C5 178°; C2-C3-N7-C8 62°; C3-N7-C8-C9 145°; C8-C9-C10-C11 -179° | 0.018
4: C1-C2-C3-C4 -1°; C2-C3-C4-C5 -70°; C2-C3-N7-C8 167°; C3-N7-C8-C9 -14°; C8-C9-C10-C11 180° | 0.020
5: C1-C2-C3-C4 123°; C2-C3-C4-C5 64°; C2-C3-N7-C8 67°; C3-N7-C8-C9 -147°; C8-C9-C10-C11 179° | 0.022

C=C[C@@H](CC#N)N/C=C\C(=C)C:

1: C1-C2-C3-C4 -134°; C2-C3-C4-C5 67°; C2-C3-N7-C8 166°; C3-N7-C8-C9 148°; C8-C9-C10-C11 178° | 0.000
2: C1-C2-C3-C4 3°; C2-C3-C4-C5 68°; C2-C3-N7-C8 167°; C3-N7-C8-C9 146°; C8-C9-C10-C11 39° | 0.004
3: C1-C2-C3-C4 113°; C2-C3-C4-C5 178°; C2-C3-N7-C8 64°; C3-N7-C8-C9 150°; C8-C9-C10-C11 180° | 0.013
4: C1-C2-C3-C4 120°; C2-C3-C4-C5 65°; C2-C3-N7-C8 67°; C3-N7-C8-C9 -153°; C8-C9-C10-C11 -178° | 0.015

C=C[C@@H](CC#N)N/C=C/C(N)=O:

1: C1-C2-C3-C4 -2°; C2-C3-C4-C5 -70°; C2-C3-N7-C8 162°; C3-N7-C8-C9 -8°; C8-C9-C10-N11 179° | 0.000
2: C1-C2-C3-C4 -139°; C2-C3-C4-C5 62°; C2-C3-N7-C8 163°; C3-N7-C8-C9 -13°; C8-C9-C10-N11 179° | 0.000
3: C1-C2-C3-C4 2°; C2-C3-C4-C5 68°; C2-C3-N7-C8 161°; C3-N7-C8-C9 154°; C8-C9-C10-N11 180° | 0.029
4: C1-C2-C3-C4 5°; C2-C3-C4-C5 68°; C2-C3-N7-C8 77°; C3-N7-C8-C9 11°; C8-C9-C10-N11 179° | 0.034
5: C1-C2-C3-C4 115°; C2-C3-C4-C5 -66°; C2-C3-N7-C8 167°; C3-N7-C8-C9 -161°; C8-C9-C10-N11 -179° | 0.092